# Calculated tautomers (gas phase, 298.15 K, ±0.02 eV)

tautomer A,tautomer B,ΔH (A to B) (eV),ΔG (A to B) (eV)
CP(C)C(C=Cc1ccco1)=CO,CP(C)C(C=O)C=Cc1ccco1,-0.136,-0.145
OC(Cl)=COc1ccccc1,O=C(Cl)COc1ccccc1,-0.728,-0.722
CC(=O)c1c[nH]c(=N)cn1,CC(=O)c1cnc(N)cn1,-0.542,-0.550
CC(O)=C1C=NC(=N)C=N1,CC(=O)c1cnc(N)cn1,-0.911,-0.934
CC(=O)C1C=NC(=N)C=N1,CC(=O)c1cnc(N)cn1,-1.305,-1.306
C=C(O)c1c[nH]c(=N)cn1,CC(=O)c1cnc(N)cn1,-1.104,-1.137
C=CC(=O)C(O)OCC(C)C,C=CC(O)C(=O)OCC(C)C,-0.556,-0.553
C=CC(O)=C(O)OCC(C)C,C=CC(O)C(=O)OCC(C)C,-0.907,-0.912
CC(O)=Nc1cc2ccc(CN)cc2o1,CC(=O)Nc1cc2ccc(CN)cc2o1,-0.315,-0.345
C=C(O)N=C1Cc2ccc(CN)cc2O1,CC(=O)Nc1cc2ccc(CN)cc2o1,-1.085,-1.113
C=C(O)Nc1cc2ccc(CN)cc2o1,CC(=O)Nc1cc2ccc(CN)cc2o1,-1.028,-1.047
CC(=O)N=C1Cc2ccc(CN)cc2O1,CC(=O)Nc1cc2ccc(CN)cc2o1,-0.306,-0.324
O=S(=O)(O)CC=C(O)O,O=C(O)CCS(=O)(=O)O,-0.956,-0.943
CC(=O)N1CC(CN)C=C1O,CC(=O)N1CC(CN)CC1=O,-0.741,-0.763
C=C(O)N1CC(CN)CC1=O,CC(=O)N1CC(CN)CC1=O,-0.711,-0.740
C=C(O)N1CC(CN)C=C1O,CC(=O)N1CC(CN)CC1=O,-1.981,-1.998
C=CC(=O)OCC=C(O)O,C=CC(=O)OCCC(=O)O,-0.754,-0.809
C=C(O)C=C(O)C1CO1,CC(=O)CC(=O)C1CO1,-0.668,-0.691
C=C(O)CC(O)=C1CO1,CC(=O)CC(=O)C1CO1,-1.418,-1.420
C=C(O)CC(=O)C1CO1,CC(=O)CC(=O)C1CO1,-0.469,-0.498
CC(=O)C=C(O)C1CO1,CC(=O)CC(=O)C1CO1,0.110,0.103
CC(C)(C)c1cccc(N=C(O)C=C(O)O)c1,CC(C)(C)c1cccc(NC(=O)CC(=O)O)c1,-0.913,-0.954
CC(C)(C)c1cccc(NC(O)=CC(=O)O)c1,CC(C)(C)c1cccc(NC(=O)CC(=O)O)c1,-0.326,-0.371
CC(C)(C)c1cccc(NC(=O)C=C(O)O)c1,CC(C)(C)c1cccc(NC(=O)CC(=O)O)c1,-0.387,-0.427
CC(C)(C)c1cccc(N=C(O)CC(=O)O)c1,CC(C)(C)c1cccc(NC(=O)CC(=O)O)c1,-0.533,-0.547
C=CCC=C(O)C=CS(C)=O,C=CCCC(=O)C=CS(C)=O,-0.267,-0.282